Conformers of CSc1[nH]c(O)c(Cl)c1CN (computed, gas phase, atoms numbered as in the SMILES, hydrogens last, ±0.1 kcal/mol):

| conformer | shape | ΔE (kcal/mol) |
| --- | --- | --- |
| 1 | C1-S2-C3-N4 98°; N4-C5-O6-H16 179°; C7-C9-C10-N11 -86°; C9-C10-N11-H19 61° | 0.00 |
| 2 | C1-S2-C3-N4 -91°; N4-C5-O6-H16 -179°; C7-C9-C10-N11 69°; C9-C10-N11-H19 -61° | 0.20 |
| 3 | C1-S2-C3-N4 -90°; N4-C5-O6-H16 -180°; C7-C9-C10-N11 141°; C9-C10-N11-H19 -173° | 1.56 |